Computed forces (±0.009 eV/Å), one bond to hydrogen stretched or pressed. Atoms in the order of the SMILES, hydrogens last

| molecule | bond | relaxed length (Å) | length (Å) | force on H, away from its neighbour (eV/Å) | energy above the relaxed shape (eV) |
| --- | --- | --- | --- | --- | --- |
| CN(C)/C=C/C=C\C=C/CCO | C7–H22 | 1.081 | 1.298 | -4.178 | 0.552 |
| C[S@@](=O)C1=CCC[C@@H]1CCl | C9–H21 | 1.085 | 1.194 | -2.681 | 0.160 |
| C=CN(B(O)O)C(=O)O | C2–H12 | 1.078 | 0.948 | 6.804 | 0.389 |
| O=C=C(F)CB(O)O | C5–H10 | 1.096 | 0.965 | 6.139 | 0.352 |